## Conformers, computed (gas phase, atoms numbered as in the SMILES, hydrogens last, ±0.1 kcal/mol)

### C[C@]1(N)C[C@@H](C(=O)O[C@@H]2CNC[C@H]3CCCCN[C@H]32)C1

conformer,shape,relative energy (kcal/mol)
1,C1-C2-N3-H24 173°; C4-C5-C6-O7 61°; C5-C6-O8-C9 179°; C6-O8-C9-C10 -80°; O8 on C9 equatorial; C14 on C13 axial; N18 on C19 equatorial,0.00
2,C1-C2-N3-H24 174°; C4-C5-C6-O7 -145°; C5-C6-O8-C9 179°; C6-O8-C9-C10 -83°; O8 on C9 equatorial; C14 on C13 axial; N18 on C19 equatorial,0.85
3,C1-C2-N3-H24 -56°; C4-C5-C6-O7 64°; C5-C6-O8-C9 180°; C6-O8-C9-C10 -139°; O8 on C9 equatorial; C14 on C13 axial; N18 on C19 equatorial; hydrogen bond N18-H···O7 2.30 Å,1.00
4,C1-C2-N3-H24 67°; C4-C5-C6-O7 97°; C5-C6-O8-C9 179°; C6-O8-C9-C10 -80°; O8 on C9 equatorial; C14 on C13 axial; N18 on C19 equatorial,1.89
5,C1-C2-N3-H24 173°; C4-C5-C6-O7 68°; C5-C6-O8-C9 174°; C6-O8-C9-C10 65°; O8 on C9 equatorial; C14 on C13 axial; N18 on C19 equatorial,3.09

### C[C@@]1(N)C[C@@H](C(=O)c2ccnc(NCC(N)=O)c2)CS1

conformer,shape,relative energy (kcal/mol)
1,C1-C2-N3-H24 -165°; C4-C5-C6-O7 97°; C5-C6-C8-C9 -175°; N11-C12-N13-C14 18°; C12-N13-C14-C15 66°,0.00
2,C1-C2-N3-H24 -49°; C4-C5-C6-O7 98°; C5-C6-C8-C9 1°; N11-C12-N13-C14 17°; C12-N13-C14-C15 -86°,0.15
3,C1-C2-N3-H24 -73°; C4-C5-C6-O7 13°; C5-C6-C8-C9 10°; N11-C12-N13-C14 -12°; C12-N13-C14-C15 -167°,0.40
4,C1-C2-N3-H24 -161°; C4-C5-C6-O7 103°; C5-C6-C8-C9 176°; N11-C12-N13-C14 -19°; C12-N13-C14-C15 87°,0.43
5,C1-C2-N3-H24 -72°; C4-C5-C6-O7 15°; C5-C6-C8-C9 -168°; N11-C12-N13-C14 -5°; C12-N13-C14-C15 -81°; hydrogen bond N16-H···N11 2.15 Å,0.45

### C[C@@]1(N)C[C@H](NN)N1

conformer,shape,relative energy (kcal/mol)
1,C1-C2-N3-H12 -52°; C4-C5-N6-N7 -170°; C5-N6-N7-H18 -160°,0.00
2,C1-C2-N3-H12 -52°; C4-C5-N6-N7 -162°; C5-N6-N7-H18 36°,0.23
3,C1-C2-N3-H12 -70°; C4-C5-N6-N7 -63°; C5-N6-N7-H18 91°; hydrogen bond N7-H···N8 2.30 Å,2.71
4,C1-C2-N3-H12 -170°; C4-C5-N6-N7 -175°; C5-N6-N7-H18 -35°,3.00
5,C1-C2-N3-H12 -53°; C4-C5-N6-N7 89°; C5-N6-N7-H18 -85°,3.43

### C[C@@]1(N)CC[C@@H](CO)C[C@@H](F)CO1

conformer,shape,relative energy (kcal/mol)
1,C1-C2-N3-H17 -173°; C5-C6-C7-O8 -171°; C6-C7-O8-H26 -177°,0.00
2,C1-C2-N3-H17 -61°; C5-C6-C7-O8 -173°; C6-C7-O8-H26 -174°,1.41
3,C1-C2-N3-H17 -61°; C5-C6-C7-O8 -172°; C6-C7-O8-H26 -79°,1.83
4,C1-C2-N3-H17 -61°; C5-C6-C7-O8 66°; C6-C7-O8-H26 -66°,2.28
5,C1-C2-N3-H17 73°; C5-C6-C7-O8 -173°; C6-C7-O8-H26 -173°,2.32

### C[C@@]1(N)CC[C@@H](CO)C[C@H](F)CO1

conformer,shape,relative energy (kcal/mol)
1,C1-C2-N3-H17 176°; C5-C6-C7-O8 65°; C6-C7-O8-H26 -67°,0.00
2,C1-C2-N3-H17 -61°; C5-C6-C7-O8 -58°; C6-C7-O8-H26 180°,1.20
3,C1-C2-N3-H17 -61°; C5-C6-C7-O8 -59°; C6-C7-O8-H26 72°,1.43
4,C1-C2-N3-H17 79°; C5-C6-C7-O8 -169°; C6-C7-O8-H26 -175°,1.61
5,C1-C2-N3-H17 -39°; C5-C6-C7-O8 -58°; C6-C7-O8-H26 179°,1.83

### C[C@@]1(N)CC[C@H](CO)C[C@H](F)CO1

conformer,shape,relative energy (kcal/mol)
1,C1-C2-N3-H17 176°; C5-C6-C7-O8 58°; C6-C7-O8-H26 179°,0.00
2,C1-C2-N3-H17 176°; C5-C6-C7-O8 57°; C6-C7-O8-H26 67°,0.16
3,C1-C2-N3-H17 -45°; C5-C6-C7-O8 -64°; C6-C7-O8-H26 -69°,1.02
4,C1-C2-N3-H17 -175°; C5-C6-C7-O8 176°; C6-C7-O8-H26 -68°,2.33
5,C1-C2-N3-H17 -176°; C5-C6-C7-O8 62°; C6-C7-O8-H26 -82°,2.50